**Reaction enthalpies from bond strengths (calculated, gas phase, 298.15 K, bond dissociation enthalpies in kJ/mol, ±3 kJ/mol)**

C=CCP(C)c1c(F)nsc1F + hydrogen, [H][H] → CP(C)c1c(F)nsc1F + ethylene, C=C; broken C-C in C=CCP(C)c1c(F)nsc1F 408.8, H-H in hydrogen, [H][H] 435.4; formed C-H in CP(C)c1c(F)nsc1F 412.0, C-H in ethylene, C=C 462.1; ΔH 844.2 - 874.1 = -29.9 kJ/mol

C=CCC=COC(C=C)CC(C)=O + chlorine, ClCl → hydrogen chloride, Cl + C=CCC=COC(Cl)(C=C)CC(C)=O; broken H-C in C=CCC=COC(C=C)CC(C)=O 354.9, Cl-Cl in chlorine, ClCl 242.0; formed H-Cl in hydrogen chloride, Cl 431.1, C-Cl in C=CCC=COC(Cl)(C=C)CC(C)=O 287.3; ΔH 596.9 - 718.4 = -121.5 kJ/mol

COCCC(C#N)CN + hydrogen bromide, Br → N#CC(Br)CN + CCOC; broken C-C in COCCC(C#N)CN 347.2, Br-H in hydrogen bromide, Br 364.7; formed C-Br in N#CC(Br)CN 249.4, C-H in CCOC 428.9; ΔH 711.9 - 678.3 = 33.6 kJ/mol

CC(=O)Oc1cccc(C=CCBr)c1 + ammonia, N → CC(=O)Oc1cccc(C=CCN)c1 + hydrogen bromide, Br; broken C-Br in CC(=O)Oc1cccc(C=CCBr)c1 218.3, N-H in ammonia, N 448.6; formed C-N in CC(=O)Oc1cccc(C=CCN)c1 278.7, Br-H in hydrogen bromide, Br 364.7; ΔH 666.9 - 643.4 = 23.5 kJ/mol

CC(C)C(N)NC(=O)c1ccccc1 + hydrogen peroxide, OO → CC(O)C(N)NC(=O)c1ccccc1 + methanol, CO; broken C-C in CC(C)C(N)NC(=O)c1ccccc1 372.3, O-O in hydrogen peroxide, OO 209.5; formed C-O in CC(O)C(N)NC(=O)c1ccccc1 407.0, C-O in methanol, CO 384.1; ΔH 581.8 - 791.1 = -209.3 kJ/mol